## Conformers (calculated, isolated molecules, atoms numbered as in the SMILES, hydrogens last, machine-learned potential, ±0.1 kcal/mol)

### C[C@H](S)CS

conformer: shape | ΔE (kcal/mol)
1: C1-C2-S3-H10 169°; C1-C2-C4-S5 -176°; C2-C4-S5-H13 -75° | 0.00
2: C1-C2-S3-H10 -53°; C1-C2-C4-S5 62°; C2-C4-S5-H13 76° | 0.08
3: C1-C2-S3-H10 -68°; C1-C2-C4-S5 63°; C2-C4-S5-H13 -75° | 0.30
4: C1-C2-S3-H10 177°; C1-C2-C4-S5 -65°; C2-C4-S5-H13 -69° | 0.35
5: C1-C2-S3-H10 176°; C1-C2-C4-S5 -68°; C2-C4-S5-H13 74° | 0.36

### CSC(=O)C#CNC(=O)c1onc(Cl)c1F

1: C1-S2-C3-O4 -1°; C6-N7-C8-O9 0°; N7-C8-C10-O11 2° | 0.00
2: C1-S2-C3-O4 0°; C6-N7-C8-O9 0°; N7-C8-C10-O11 1° | 0.49
3: C1-S2-C3-O4 0°; C6-N7-C8-O9 0°; N7-C8-C10-O11 178° | 2.06

### OB(O)[C@]12CC[C@H]3NCSC[C@]31CCS2

1: H16-O1-B2-O3 -178°; O1-B2-O3-H17 0°; O1-B2-C4-C5 -124° | 0.00
2: H16-O1-B2-O3 -174°; O1-B2-O3-H17 1°; O1-B2-C4-C5 -130°; C6 on C7 axial; C13 on C12 axial; C4 on C12 equatorial | 0.44
3: H16-O1-B2-O3 -170°; O1-B2-O3-H17 177°; O1-B2-C4-C5 -142° | 1.41
4: H16-O1-B2-O3 7°; O1-B2-O3-H17 -4°; O1-B2-C4-C5 -34°; C6 on C7 axial; C13 on C12 axial; C4 on C12 equatorial | 1.88
5: H16-O1-B2-O3 7°; O1-B2-O3-H17 -4°; O1-B2-C4-C5 -33°; C6 on C7 axial; C13 on C12 axial; C4 on C12 equatorial | 5.29